## Calculated electron affinities of radicals (gas phase, 298.15 K, from a machine-learned potential, ±2 kJ/mol)

radical	anion	electron affinity (kJ/mol)
[NH]c1ccc(CC=N)cc1	N=CCc1ccc([NH-])cc1	177.2
O=CCNC(=O)[C](Br)CCc1ccccc1	O=CCNC(=O)[C-](Br)CCc1ccccc1	202.2
CO[CH]S(=O)(=O)NC[N+](=O)[O-]	CO[CH-]S(=O)(=O)NC[N+](=O)[O-]	202.5
O=C1NC[C]1CF	O=C1NC[C-]1CF	207.5
O=C[CH]NC(=O)C(Br)CCc1ccccc1	O=C[CH-]NC(=O)C(Br)CCc1ccccc1	220.4
CC([O])(O)CN	CC([O-])(O)CN	254.0
O=C1[N]CC1CF	O=C1[N-]CC1CF	290.3
O=CC[N]C(=O)C(Br)CCc1ccccc1	O=CC[N-]C(=O)C(Br)CCc1ccccc1	346.2
COCS(=O)(=O)[N]C[N+](=O)[O-]	COCS(=O)(=O)[N-]C[N+](=O)[O-]	402.4